Relaxed molecules: computed positions (Å); atoms in the order of the SMILES, hydrogens last

C=C(C)/C=C/C(=O)OCc1cccs1

26
C=C(C)/C=C/C(=O)OCc1cccs1
C -0.10 0.71 -4.54
C -0.18 1.26 -3.31
C -0.83 2.58 -3.07
C 0.39 0.54 -2.18
C 0.38 0.97 -0.91
C 0.97 0.16 0.16
O 1.51 -0.92 0.02
O 0.85 0.78 1.35
C 1.32 0.03 2.49
C 0.31 -0.95 2.97
C 0.20 -2.28 2.63
C -0.91 -2.91 3.26
C -1.62 -2.05 4.04
S -0.95 -0.48 4.03
H 0.38 -0.25 -4.69
H -0.50 1.21 -5.40
H -1.66 2.49 -2.37
H -0.12 3.29 -2.64
H -1.21 3.00 -4.00
H 0.85 -0.42 -2.38
H -0.07 1.92 -0.62
H 1.53 0.78 3.24
H 2.24 -0.49 2.21
H 0.89 -2.76 1.95
H -1.16 -3.95 3.13
H -2.50 -2.26 4.63

Double bonds: C1=C2, C4=C5, C6=O7
Aromatic bonds: C10:C11, C10:S14, C11:C12, C12:C13, C13:S14

CO/C=C/C=C\C=C\C(=O)O

21
CO/C=C/C=C\C=C\C(=O)O
C -0.10 2.62 2.66
O 1.05 3.11 1.98
C 1.44 2.41 0.90
C 0.87 1.30 0.39
C 1.44 0.69 -0.79
C 0.99 -0.42 -1.42
C -0.16 -1.19 -1.00
C -0.59 -2.29 -1.64
C -1.77 -3.01 -1.14
O -2.43 -2.72 -0.17
O -2.06 -4.09 -1.91
H -0.26 3.30 3.49
H -0.97 2.62 2.00
H 0.08 1.61 3.03
H 2.31 2.86 0.44
H 0.00 0.87 0.85
H 2.31 1.18 -1.21
H 1.52 -0.77 -2.30
H -0.71 -0.89 -0.13
H -0.11 -2.68 -2.52
H -2.84 -4.50 -1.51

Double bonds: C3=C4, C5=C6, C7=C8, C9=O10